Conformers of O=[N+]([O-])[C@]12CCCN[C@]1(CO)C[C@@H](CN[C@@H]1CO[C@@H]3CCC[C@@H]13)C2 (computed, isolated molecules, atoms numbered as in the SMILES, hydrogens last, ±0.1 kcal/mol):

conformer	shape	relative energy (kcal/mol)
1	O1-N2-C4-C5 117°; N8-C9-C10-O11 -53°; C9-C10-O11-H34 36°; C12-C13-C14-N15 69°; C13-C14-N15-C16 -99°; N2 on C4 axial; C24 on C4 equatorial; C10 on C9 axial; C12 on C9 equatorial; hydrogen bond N8-H···O1 2.18 Å; hydrogen bond O11-H···N8 2.08 Å	0.00
2	O1-N2-C4-C5 120°; N8-C9-C10-O11 -53°; C9-C10-O11-H34 36°; C12-C13-C14-N15 68°; C13-C14-N15-C16 -135°; N2 on C4 axial; C24 on C4 equatorial; C10 on C9 axial; C12 on C9 equatorial; hydrogen bond N8-H···O1 2.18 Å; hydrogen bond O11-H···N8 2.07 Å	0.20
3	O1-N2-C4-C5 -37°; N8-C9-C10-O11 173°; C9-C10-O11-H34 56°; C12-C13-C14-N15 66°; C13-C14-N15-C16 -156°; N2 on C4 axial; C24 on C4 equatorial; C10 on C9 axial; C12 on C9 equatorial; hydrogen bond O11-H···N15 1.88 Å	4.10
4	O1-N2-C4-C5 -54°; N8-C9-C10-O11 -176°; C9-C10-O11-H34 170°; C12-C13-C14-N15 -67°; C13-C14-N15-C16 172°; N2 on C4 axial; C24 on C4 equatorial; C10 on C9 axial; C12 on C9 equatorial; hydrogen bond N8-H···O3 2.13 Å	5.71
5	O1-N2-C4-C5 -61°; N8-C9-C10-O11 62°; C9-C10-O11-H34 -86°; C12-C13-C14-N15 180°; C13-C14-N15-C16 -178°; N2 on C4 axial; C24 on C4 equatorial; C10 on C9 axial; C12 on C9 equatorial; hydrogen bond N8-H···O3 2.18 Å	6.88